Geometry, calculated (gas phase, Å, at the energy minimum)

**CO[C@H]1CCCC[C@H]1Sc1nonc1CCO, C11H18N2O3S**

35
CO[C@H]1CCCC[C@H]1Sc1nonc1CCO C11H18N2O3S
H -0.67 -2.33 2.54
H 0.56 -1.61 -3.58
H 2.26 0.18 -3.78
C 1.51 3.20 0.18
C -2.00 -0.85 1.84
C -1.39 -0.20 0.72
O -3.51 0.03 0.61
O -3.17 -1.33 4.57
H 1.34 3.86 -0.68
C 1.74 1.39 -1.33
O 2.25 2.06 -0.20
H -1.10 -0.41 -2.15
H 1.66 2.09 -2.17
H -2.93 -2.98 3.34
N -3.29 -0.69 1.75
H -0.38 1.64 -0.96
H 0.54 2.92 0.61
H 3.71 0.77 -1.86
H -0.72 -0.88 3.53
C 0.33 0.83 -1.12
H 2.85 -0.37 -0.83
H 2.09 3.72 0.92
C 0.90 -1.08 -2.69
C 2.74 0.30 -1.69
H 0.95 -1.82 -1.88
S 0.32 -0.12 0.44
C -2.34 -2.26 3.90
N -2.32 0.33 -0.02
H -1.79 -2.79 4.67
H 3.01 -1.27 -3.14
C 2.28 -0.49 -2.91
H -0.21 0.70 -3.17
C -1.34 -1.58 2.96
C -0.11 0.00 -2.33
H -3.75 -0.94 3.90

Rotational constants (GHz): 0.787, 0.218, 0.208

**CO[C@H]1CCCC[C@@H]1Sc1nonc1CCO, C11H18N2O3S**

35
CO[C@H]1CCCC[C@@H]1Sc1nonc1CCO C11H18N2O3S
C -2.93 -1.88 1.54
H 2.94 2.40 -1.18
S 0.22 0.62 1.82
H 2.62 2.02 1.24
H 1.35 -1.15 -0.27
C 3.15 0.34 -1.74
H 2.98 0.31 1.04
C -0.77 -1.50 -1.85
O -2.98 2.40 0.69
C 1.07 0.92 0.24
H 1.58 -0.77 -2.72
H -0.56 -1.20 -2.88
H -2.17 -0.86 3.27
O -1.65 -2.22 1.07
H -1.28 -1.47 0.58
H -1.83 -1.71 -1.75
H -0.20 -2.40 -1.61
H -3.30 -2.75 2.07
H 3.61 -0.57 -1.34
C 0.92 -0.25 -0.73
N -1.61 2.30 0.78
C -2.64 0.60 1.79
C -1.38 1.20 1.44
H 4.37 1.63 -0.51
O -0.47 -0.45 -0.94
H -3.62 -1.66 0.72
C -2.92 -0.68 2.50
N -3.59 1.36 1.33
H -3.90 -0.60 2.97
H 0.62 1.81 -0.20
C 1.67 0.06 -2.02
C 3.31 1.47 -0.74
C 2.55 1.18 0.54
H 3.66 0.57 -2.67
H 1.21 0.94 -2.49

Rotational constants (GHz): 0.686, 0.303, 0.265